# Isomers, computed (gas phase, 298.15 K)

## C6H11ClO (±0.8 kJ/mol)

{"isomer": "CO[C@H]1CCC[C@@H]1Cl", "relative_enthalpy_kj_per_mol": 0.0}
{"isomer": "CO[C@H]1CCC[C@H]1Cl", "relative_enthalpy_kj_per_mol": 5.2}

## C4H10NO5P (±2 kJ/mol)

{"isomer": "CO[P@](=O)(O)OCNC(C)=O", "relative_enthalpy_kj_per_mol": 0.0}
{"isomer": "CN(C)CC(=O)OP(=O)(O)O", "relative_enthalpy_kj_per_mol": 12.9}
{"isomer": "COP(=O)(OC)OCC(N)=O", "relative_enthalpy_kj_per_mol": 53.5}

## C8H12O (±0.8 kJ/mol)

{"isomer": "C=C[C@H]1C[C@H]1/C=C/CO", "relative_enthalpy_kj_per_mol": 0.0}
{"isomer": "C=C[C@H]1C[C@H]1/C=C\\CO", "relative_enthalpy_kj_per_mol": 1.3}
{"isomer": "C=C[C@H]1C[C@@H]1/C=C\\CO", "relative_enthalpy_kj_per_mol": 3.1}
{"isomer": "C=C[C@H]1C[C@@H]1/C=C/CO", "relative_enthalpy_kj_per_mol": 4.2}